## Bond strengths of CCCC(=O)CN(C)C (computed, isolated molecules, 298.15 K, from a machine-learned potential, ±2 kJ/mol)

| bond | radicals formed | bond dissociation enthalpy (kJ/mol) |
| --- | --- | --- |
| C-H | [CH2]CCC(=O)CN(C)C + [H] | 425 |
| C-H | C[CH]CC(=O)CN(C)C + [H] | 413 |
| C-H | [CH2]N(C)CC(=O)CCC + [H] | 391 |
| C-H | CC[CH]C(=O)CN(C)C + [H] | 382 |
| C-C | [CH3] + [CH2]CC(=O)CN(C)C | 376 |
| C-C | [CH2]C + [CH2]C(=O)CN(C)C | 346 |
| C-C | [CH2]CC + CN(C)C[C]=O | 345 |
| C-N | CCCC(=O)C[N]C + [CH3] | 329 |
| C-H | CCCC(=O)[CH]N(C)C + [H] | 328 |
| C-C | CCC[C]=O + [CH2]N(C)C | 312 |
| C-N | [CH2]C(=O)CCC + C[N]C | 306 |